# Conformers of CC(C)(C)[C@@]12CCO[C@@H]1NCN[C@@H]2CN (computed, isolated molecules, atoms numbered as in the SMILES, hydrogens last, ±0.1 kcal/mol)

conformer: shape, ΔE (kcal/mol)
1: C1-C2-C5-C6 -45°; N12-C13-C14-N15 63°; C13-C14-N15-H37 70°, 0.00
2: C1-C2-C5-C6 -69°; N12-C13-C14-N15 58°; C13-C14-N15-H37 -167°; C2 on C5 axial; C6 on C5 equatorial; O8 on C9 axial; C14 on C13 axial, 0.80
3: C1-C2-C5-C6 170°; N12-C13-C14-N15 57°; C13-C14-N15-H37 52°; C2 on C5 axial; C6 on C5 equatorial; O8 on C9 axial; C14 on C13 axial, 2.44
4: C1-C2-C5-C6 -64°; N12-C13-C14-N15 -65°; C13-C14-N15-H37 -66°, 2.85
5: C1-C2-C5-C6 167°; N12-C13-C14-N15 44°; C13-C14-N15-H37 -90°; C2 on C5 equatorial; C6 on C5 axial; O8 on C9 equatorial; C14 on C13 equatorial, 2.98